Computed proton affinities (gas phase, 298.15 K, machine-learned potential, ±2 kJ/mol)

NCC[SiH2]c1ccc(C(F)(F)F)cc1:

ion formed: atom, proton affinity (kJ/mol)
[NH3+]CC[SiH2]c1ccc(C(F)(F)F)cc1: N, 926

NC[SiH2]CC=O:

[NH3+]C[SiH2]CC=O: N, 956

NC[SiH2]Cc1ccccc1:

[NH3+]C[SiH2]Cc1ccccc1: N, 957